**Bond lengths and angles of C/C(=C/CF)CN, calculated (gas phase, atoms numbered as in the SMILES, hydrogens last)**

bond	length (Å)
C1-C2	1.496
C2=C3	1.338
C3-C4	1.494
C4-F5	1.403
C2-C6	1.505
C6-N7	1.466
C1-H8	1.090
C1-H9	1.088
C1-H10	1.092
C3-H11	1.083
C4-H12	1.089
C4-H13	1.087
C6-H14	1.094
C6-H15	1.091
N7-H16	1.012
N7-H17	1.011

angle	value (degrees)
C1-C2-C3	122.2
C1-C2-C6	115.7
C3-C2-C6	122.1
C2-C3-C4	123.8
C3-C4-F5	110.7
C2-C6-N7	108.7